**Calculated electron affinities of radicals (isolated molecules, 298.15 K, from a machine-learned potential, ±0.02 eV)**

radical: anion; electron affinity (eV)
[C]#CC1CCSCC1: [C-]#CC1CCSCC1; 3.143
O=C(Cl)[CH]C(F)(F)F: O=C(Cl)[CH-]C(F)(F)F; 3.496